## Calculated reaction enthalpies from bond strengths (gas phase, 298.15 K, bond dissociation enthalpies in kJ/mol, machine-learned potential, ±2 kJ/mol)

CN(C)c1ccc(P(C)C)[nH]1 + hydrogen sulfide (S) → CN(C)c1ccc(S)[nH]1 + CPC; broken C-P in CN(C)c1ccc(P(C)C)[nH]1 394.7, S-H in hydrogen sulfide (S) 380.5; formed C-S in CN(C)c1ccc(S)[nH]1 399.5, P-H in CPC 335.3; ΔH 775.2 - 734.8 = 40.4 kJ/mol

CN(C)c1ccc[nH]1 + hydrogen ([H][H]) → methane (C) + CNc1ccc[nH]1; broken C-N in CN(C)c1ccc[nH]1 250.6, H-H in hydrogen ([H][H]) 435.4; formed C-H in methane (C) 438.0, N-H in CNc1ccc[nH]1 320.2; ΔH 686.0 - 758.2 = -72.2 kJ/mol